## Deprotonation enthalpies of CS(=O)CNC(=O)CS(C)=O (calculated, isolated molecules, 298.15 K, from a machine-learned potential, ±0.5 kcal/mol)

{"ion_formed": "CS(=O)C[N-]C(=O)CS(C)=O", "atom": "N", "deprotonation_enthalpy_kcal_per_mol": 337.7}
{"ion_formed": "CS(=O)[CH-]C(=O)NCS(C)=O", "atom": "C", "deprotonation_enthalpy_kcal_per_mol": 343.7}
{"ion_formed": "[CH2-]S(=O)CC(=O)NCS(C)=O", "atom": "C", "deprotonation_enthalpy_kcal_per_mol": 356.9}
{"ion_formed": "[CH2-]S(=O)CNC(=O)CS(C)=O", "atom": "C", "deprotonation_enthalpy_kcal_per_mol": 361.1}
{"ion_formed": "CS(=O)[CH-]NC(=O)CS(C)=O", "atom": "C", "deprotonation_enthalpy_kcal_per_mol": 366.4}